Computed bond strengths (isolated molecules, 298.15 K, machine-learned potential, ±0.02 eV):

**CCc1cnc(C(N)=O)cn1**

{"bond": "C-C", "radicals_formed": "methyl radical ([CH3]) + [CH2]c1cnc(C(N)=O)cn1", "bond_dissociation_enthalpy_ev": 3.400}
{"bond": "C-H", "radicals_formed": "C[CH]c1cnc(C(N)=O)cn1 + hydrogen atom ([H])", "bond_dissociation_enthalpy_ev": 3.745}
{"bond": "C-C", "radicals_formed": "CCc1cn[c]cn1 + N[C]=O", "bond_dissociation_enthalpy_ev": 4.312}
{"bond": "C-C", "radicals_formed": "ethyl radical ([CH2]C) + NC(=O)c1cn[c]cn1", "bond_dissociation_enthalpy_ev": 4.351}
{"bond": "C-H", "radicals_formed": "[CH2]Cc1cnc(C(N)=O)cn1 + hydrogen atom ([H])", "bond_dissociation_enthalpy_ev": 4.427}
{"bond": "C-N", "radicals_formed": "CCc1cnc([C]=O)cn1 + amino radical ([NH2])", "bond_dissociation_enthalpy_ev": 4.532}
{"bond": "C-H", "radicals_formed": "CCc1[c]nc(C(N)=O)cn1 + hydrogen atom ([H])", "bond_dissociation_enthalpy_ev": 4.672}
{"bond": "C-H", "radicals_formed": "CCc1cnc(C(N)=O)[c]n1 + hydrogen atom ([H])", "bond_dissociation_enthalpy_ev": 4.743}
{"bond": "N-H", "radicals_formed": "CCc1cnc(C([NH])=O)cn1 + hydrogen atom ([H])", "bond_dissociation_enthalpy_ev": 5.050}

**O=CN1CCCC(NNCCO)C1**

{"bond": "N-N", "radicals_formed": "[NH]C1CCCN(C=O)C1 + [NH]CCO", "bond_dissociation_enthalpy_ev": 2.708}
{"bond": "C-N", "radicals_formed": "O=CN1C[CH]CCC1 + [NH]NCCO", "bond_dissociation_enthalpy_ev": 2.850}
{"bond": "C-N", "radicals_formed": "[NH]NC1CCCN(C=O)C1 + [CH2]CO", "bond_dissociation_enthalpy_ev": 2.898}
{"bond": "N-H", "radicals_formed": "O=CN1CCCC(N[N]CCO)C1 + hydrogen atom ([H])", "bond_dissociation_enthalpy_ev": 3.374}
{"bond": "N-H", "radicals_formed": "O=CN1CCCC([N]NCCO)C1 + hydrogen atom ([H])", "bond_dissociation_enthalpy_ev": 3.451}
{"bond": "C-C", "radicals_formed": "[CH2]NNC1CCCN(C=O)C1 + [CH2]O", "bond_dissociation_enthalpy_ev": 3.508}
{"bond": "C-H", "radicals_formed": "O=CN1CCCC(NN[CH]CO)C1 + hydrogen atom ([H])", "bond_dissociation_enthalpy_ev": 4.009}
{"bond": "C-H", "radicals_formed": "O=CN1CCCC(NNC[CH]O)C1 + hydrogen atom ([H])", "bond_dissociation_enthalpy_ev": 4.023}
{"bond": "C-H", "radicals_formed": "O=CN1CCC[C](NNCCO)C1 + hydrogen atom ([H])", "bond_dissociation_enthalpy_ev": 4.045}
{"bond": "C-H", "radicals_formed": "O=CN1[CH]C(NNCCO)CCC1 + hydrogen atom ([H])", "bond_dissociation_enthalpy_ev": 4.045}
{"bond": "C-H", "radicals_formed": "O=[C]N1CCCC(NNCCO)C1 + hydrogen atom ([H])", "bond_dissociation_enthalpy_ev": 4.068}
{"bond": "C-H", "radicals_formed": "O=CN1[CH]CCC(NNCCO)C1 + hydrogen atom ([H])", "bond_dissociation_enthalpy_ev": 4.086}
{"bond": "C-O", "radicals_formed": "[CH2]CNNC1CCCN(C=O)C1 + hydroxyl radical ([OH])", "bond_dissociation_enthalpy_ev": 4.107}
{"bond": "C-N", "radicals_formed": "formyl radical ([CH]=O) + OCCNNC1CCC[N]C1", "bond_dissociation_enthalpy_ev": 4.110}
{"bond": "C-H", "radicals_formed": "O=CN1C[CH]CC(NNCCO)C1 + hydrogen atom ([H])", "bond_dissociation_enthalpy_ev": 4.268}
{"bond": "C-H", "radicals_formed": "O=CN1CC[CH]C(NNCCO)C1 + hydrogen atom ([H])", "bond_dissociation_enthalpy_ev": 4.297}
{"bond": "O-H", "radicals_formed": "[O]CCNNC1CCCN(C=O)C1 + hydrogen atom ([H])", "bond_dissociation_enthalpy_ev": 4.587}

**O=CCC(=O)C1CCC1**

{"bond": "C-C", "radicals_formed": "[CH2]C=O + O=[C]C1CCC1", "bond_dissociation_enthalpy_ev": 3.268}
{"bond": "C-C", "radicals_formed": "formyl radical ([CH]=O) + [CH2]C(=O)C1CCC1", "bond_dissociation_enthalpy_ev": 3.317}
{"bond": "C-C", "radicals_formed": "O=[C]CC=O + [CH]1CCC1", "bond_dissociation_enthalpy_ev": 3.721}
{"bond": "C-H", "radicals_formed": "O=[C]CC(=O)C1CCC1 + hydrogen atom ([H])", "bond_dissociation_enthalpy_ev": 3.875}
{"bond": "C-H", "radicals_formed": "O=CCC(=O)[C]1CCC1 + hydrogen atom ([H])", "bond_dissociation_enthalpy_ev": 3.892}
{"bond": "C-H", "radicals_formed": "O=C[CH]C(=O)C1CCC1 + hydrogen atom ([H])", "bond_dissociation_enthalpy_ev": 3.907}
{"bond": "C-H", "radicals_formed": "O=CCC(=O)C1[CH]CC1 + hydrogen atom ([H])", "bond_dissociation_enthalpy_ev": 4.324}
{"bond": "C-H", "radicals_formed": "O=CCC(=O)C1C[CH]C1 + hydrogen atom ([H])", "bond_dissociation_enthalpy_ev": 4.355}